Geometry, computed (isolated molecules, Å, at the energy minimum)

C#CCC(=S)CC(F)F, C6H6F2S

15
C#CCC(=S)CC(F)F C6H6F2S
H 0.6841 0.9754 -0.4933
S -0.6130 -0.8230 2.3843
H -2.6709 2.2874 -1.9641
C -2.2755 1.4257 -1.4863
H 1.0241 1.2434 1.2304
C 0.8287 0.4896 0.4713
F 3.1229 0.3507 0.0061
C -1.8398 0.4378 -0.9524
C -0.3728 -0.3352 0.8600
C -1.2928 -0.7354 -0.2719
H -0.7067 -1.3226 -0.9850
H 2.2865 -0.9063 1.3048
F 1.8671 -1.3342 -0.5924
C 2.0519 -0.3918 0.3748
H -2.0937 -1.3616 0.1137

Rotational constants (GHz): 1.553, 0.956, 0.702

C#CCC(=S)CCC#N, C7H7NS

16
C#CCC(=S)CCC#N C7H7NS
S -0.6107 2.3395 0.9953
H 1.7999 1.0665 1.4383
H 1.1589 -0.5597 1.1759
H -0.2006 -0.5571 -1.1551
H -1.2536 0.8398 -1.4058
C 2.1768 0.2495 -0.4675
C -1.5220 -1.4729 1.0640
C 2.8560 0.1299 -1.4553
H 3.4696 0.0232 -2.3150
C -2.0032 -0.5415 0.0431
H -2.5935 -1.0961 -0.6844
H -2.6489 0.1954 0.5190
C -0.8366 0.1722 -0.6546
C -0.0285 0.9828 0.3323
N -1.0872 -2.1883 1.8615
C 1.3233 0.4169 0.7082

Rotational constants (GHz): 1.518, 1.074, 0.781

C#CCC(=S)CCOC, C7H10OS

19
C#CCC(=S)CCOC C7H10OS
H 1.5300 1.3866 0.8155
H 1.3024 0.1195 2.0428
H 3.0357 -1.5058 -0.6368
C -2.5311 -0.6475 -0.9115
H -0.5183 -0.7022 -1.4859
H -1.5128 0.4661 -2.3783
H -0.7754 1.3680 1.6730
O 1.4149 -0.5428 0.0918
C -3.5249 -1.1809 -0.4872
C -0.8629 1.0980 -0.4398
H 3.1591 -1.0635 1.0801
C 1.0275 0.4367 1.0304
H -0.9728 -0.3201 1.1650
H 3.3357 0.1849 -0.1740
C -0.4771 0.6237 0.9371
H -4.4020 -1.6578 -0.1266
S -0.7105 2.6467 -0.8906
C 2.8116 -0.7363 0.0958
C -1.3291 0.0267 -1.4007

Rotational constants (GHz): 1.566, 0.929, 0.684